**Computed vibrations (gas phase, harmonic)**

C#CC[P@](C)CC(=O)N[C@@]1(N(C)C)C[C@@]1(F)S, C11H18FN2OPS:

Vibrational wavenumbers, cm⁻¹: 15, 36, 52, 63, 90, 108, 113, 135, 145, 159, 172, 203, 230, 242, 248, 257, 265, 270, 291, 308, 316, 334, 338, 367, 393, 414, 454, 472, 489, 527, 539, 592, 624, 642, 664, 690, 696, 718, 758, 785, 801, 873, 876, 887, 917, 926, 964, 968, 974, 1008, 1046, 1066, 1076, 1111, 1126, 1159, 1170, 1189, 1194, 1207, 1220, 1233, 1262, 1318, 1326, 1332, 1374, 1435, 1442, 1451, 1464, 1472, 1475, 1479, 1484, 1499, 1509, 1525, 1530, 1732, 2160, 2692, 2961, 2987, 3027, 3033, 3053, 3073, 3086, 3088, 3105, 3116, 3120, 3123, 3149, 3153, 3255, 3458, 3628
Zero-point energy: 7.537 eV
Entropy at 298.15 K (vibrations below 60 cm^-1 counted as 60): 608.7 J/(mol K)
Rotational constants (GHz): 0.635, 0.254, 0.209

C#CC[P@](C)c1c(Cl)c(Cl)c(CC(C)=O)c(SC)c1O[C@H](C)CO, C17H21Cl2O3PS:

Vibrational wavenumbers, cm⁻¹: 12, 24, 29, 39, 44, 57, 66, 71, 89, 108, 113, 125, 127, 132, 146, 160, 166, 183, 192, 199, 212, 218, 233, 237, 245, 262, 276, 291, 306, 327, 331, 335, 351, 372, 391, 397, 423, 451, 454, 479, 536, 547, 582, 632, 638, 641, 652, 662, 677, 704, 717, 719, 737, 753, 780, 832, 836, 839, 866, 897, 912, 917, 930, 944, 971, 988, 990, 1002, 1013, 1048, 1076, 1089, 1139, 1150, 1176, 1183, 1193, 1208, 1225, 1249, 1254, 1283, 1325, 1344, 1347, 1352, 1363, 1392, 1394, 1403, 1411, 1428, 1448, 1458, 1460, 1466, 1470, 1475, 1477, 1486, 1489, 1497, 1499, 1506, 1553, 1576, 1778, 2173, 2988, 3041, 3041, 3049, 3050, 3051, 3053, 3069, 3085, 3111, 3111, 3116, 3118, 3132, 3148, 3149, 3158, 3161, 3163, 3461, 3677
Zero-point energy: 9.383 eV
Entropy at 298.15 K (vibrations below 60 cm^-1 counted as 60): 765.8 J/(mol K)
Rotational constants (GHz): 0.220, 0.170, 0.121

C#CC[P@](C)c1cn[nH]n1, C6H8N3P:

Vibrational wavenumbers, cm⁻¹: 25, 52, 105, 152, 178, 211, 258, 310, 329, 342, 450, 487, 552, 632, 646, 677, 703, 719, 728, 803, 868, 911, 921, 970, 989, 1009, 1150, 1193, 1198, 1227, 1234, 1308, 1326, 1372, 1443, 1449, 1472, 1482, 1527, 2167, 3034, 3050, 3100, 3126, 3127, 3279, 3462, 3676
Zero-point energy: 3.684 eV
Entropy at 298.15 K (vibrations below 60 cm^-1 counted as 60): 422.6 J/(mol K)
Rotational constants (GHz): 1.715, 0.924, 0.809

C#CC[P@](C)c1ncnnc1/N=N/[C@H]1[C@H](C=O)CC[C@@H]1OC, C14H18N5O2P:

Vibrational wavenumbers, cm⁻¹: 8, 23, 30, 37, 47, 58, 84, 88, 106, 108, 119, 126, 145, 172, 194, 209, 214, 218, 256, 262, 295, 313, 329, 333, 348, 404, 413, 442, 452, 478, 515, 556, 594, 606, 638, 650, 662, 682, 709, 729, 746, 775, 794, 817, 834, 861, 897, 907, 918, 928, 934, 953, 967, 970, 980, 1014, 1054, 1068, 1078, 1114, 1136, 1148, 1148, 1167, 1188, 1196, 1202, 1220, 1236, 1239, 1244, 1251, 1279, 1310, 1318, 1326, 1328, 1333, 1350, 1370, 1398, 1416, 1435, 1449, 1463, 1467, 1480, 1482, 1503, 1509, 1513, 1520, 1562, 1588, 1772, 2168, 2928, 3012, 3027, 3043, 3052, 3055, 3059, 3082, 3084, 3103, 3117, 3119, 3134, 3140, 3144, 3149, 3208, 3461
Zero-point energy: 8.486 eV
Entropy at 298.15 K (vibrations below 60 cm^-1 counted as 60): 669.7 J/(mol K)
Rotational constants (GHz): 0.436, 0.151, 0.137

C#CC[P@](C)c1ncnnc1/N=N/[C@@H]1[C@@H](C=O)CC[C@H]1OC, C14H18N5O2P:

Vibrational wavenumbers, cm⁻¹: 11, 20, 36, 42, 53, 61, 82, 85, 106, 121, 124, 139, 164, 178, 195, 196, 230, 240, 254, 262, 294, 316, 329, 335, 375, 380, 402, 435, 457, 485, 516, 550, 578, 605, 640, 656, 660, 684, 700, 717, 725, 773, 800, 819, 853, 873, 908, 912, 913, 930, 948, 963, 967, 970, 973, 1032, 1052, 1058, 1086, 1119, 1142, 1148, 1150, 1164, 1183, 1192, 1198, 1221, 1235, 1237, 1250, 1263, 1283, 1306, 1318, 1327, 1333, 1353, 1354, 1383, 1399, 1420, 1435, 1450, 1465, 1470, 1481, 1484, 1502, 1510, 1512, 1516, 1562, 1582, 1783, 2168, 2914, 2994, 3023, 3027, 3043, 3047, 3050, 3054, 3063, 3083, 3105, 3124, 3132, 3136, 3144, 3155, 3209, 3458
Zero-point energy: 8.489 eV
Entropy at 298.15 K (vibrations below 60 cm^-1 counted as 60): 665.3 J/(mol K)
Rotational constants (GHz): 0.435, 0.169, 0.144